## Geometry and vibrations, computed (isolated molecules, Å, at the energy minimum)

### CC[C@H]1C[C@H](/C=N/O)[C@@H]1Cl, C7H12ClNO

22
CC[C@H]1C[C@H](/C=N/O)[C@@H]1Cl C7H12ClNO
H -2.592 -1.725 1.167
H -2.053 -1.154 -1.257
H 2.736 -0.534 -0.246
H -0.481 0.667 -1.824
H 1.987 -0.099 -1.772
H 3.403 1.781 -0.948
C 2.429 1.586 -0.505
C 0.641 -0.137 -0.118
Cl 0.220 -2.807 0.770
C 2.006 0.137 -0.705
H 2.486 1.830 0.556
C -0.612 0.518 -0.753
C -0.023 -1.487 -0.396
H -2.982 0.867 3.124
C -2.143 -0.796 0.825
H 0.631 0.050 0.957
H 1.710 2.266 -0.963
C -1.400 -0.782 -0.467
N -2.245 0.262 1.525
H 0.260 -1.877 -1.371
H -0.993 1.422 -0.289
O -2.985 0.012 2.689

Vibrational wavenumbers, cm⁻¹: 58, 68, 85, 146, 162, 202, 230, 244, 290, 346, 396, 411, 458, 491, 576, 707, 760, 790, 855, 916, 932, 950, 952, 975, 990, 1033, 1082, 1108, 1120, 1155, 1178, 1217, 1248, 1258, 1263, 1283, 1294, 1321, 1347, 1372, 1416, 1418, 1445, 1486, 1496, 1508, 1514, 1700, 3021, 3036, 3058, 3066, 3074, 3076, 3104, 3110, 3119, 3129, 3155, 3848
Zero-point energy: 5.024 eV
Entropy at 298.15 K (vibrations below 60 cm^-1 counted as 60): 435.9 J/(mol K)
Rotational constants (GHz): 1.304, 0.768, 0.573

### CC[C@H]1C[C@H](/C=N\O)[C@H]1Cl, C7H12ClNO

22
CC[C@H]1C[C@H](/C=N\O)[C@H]1Cl C7H12ClNO
C 2.112 -1.234 -1.102
Cl 0.587 2.104 -1.425
H 1.824 1.082 0.266
H -2.002 2.433 1.823
C -0.202 0.519 0.870
H -3.134 2.358 0.476
H -2.277 0.090 1.036
H 0.076 -0.734 -1.454
C 0.831 -0.607 -0.678
H -0.001 0.962 1.845
H -0.581 -1.700 0.690
H 0.983 -1.268 1.414
N 2.286 -2.474 -1.346
O 1.083 -3.179 -1.174
C 0.870 0.844 -0.199
C -1.647 0.783 0.475
C -2.093 2.211 0.759
C 0.218 -0.964 0.703
H 1.344 -4.078 -1.387
H 3.003 -0.629 -1.222
H -1.790 0.548 -0.582
H -1.489 2.932 0.212

Vibrational wavenumbers, cm⁻¹: 34, 67, 117, 142, 160, 178, 232, 265, 296, 352, 377, 436, 474, 570, 637, 695, 777, 820, 824, 858, 922, 922, 936, 982, 1009, 1045, 1062, 1095, 1132, 1152, 1189, 1220, 1227, 1257, 1267, 1278, 1313, 1326, 1348, 1355, 1398, 1406, 1417, 1491, 1494, 1506, 1516, 1704, 3031, 3041, 3062, 3074, 3079, 3081, 3103, 3113, 3135, 3143, 3170, 3843
Zero-point energy: 5.031 eV
Entropy at 298.15 K (vibrations below 60 cm^-1 counted as 60): 431.8 J/(mol K)
Rotational constants (GHz): 1.855, 0.675, 0.541

### Cc1ccc(Br)c(C(=O)O/N=C(/F)c2nnno2)c1, C10H6BrFN4O3

25
Cc1ccc(Br)c(C(=O)O/N=C(/F)c2nnno2)c1 C10H6BrFN4O3
O -0.699 2.411 -1.288
O 1.121 1.457 -0.306
N 1.832 2.572 -0.724
C -3.464 -2.106 -1.395
F 3.845 3.450 -0.781
C -2.548 -1.377 -0.456
O 3.236 0.181 0.460
C 3.802 1.343 0.182
C -2.375 -1.813 0.859
H -1.947 0.119 -1.877
C -0.944 0.399 -0.018
N 5.056 1.406 0.515
H -1.424 -1.480 2.756
N 4.293 -0.564 1.046
N 5.304 0.167 1.059
C -1.832 -0.261 -0.870
C 3.066 2.441 -0.453
H -4.385 -2.398 -0.893
H -3.722 -1.487 -2.252
Br 0.250 0.864 2.572
H -2.923 -2.676 1.212
C -0.224 1.561 -0.605
C -1.525 -1.151 1.733
H -2.988 -3.013 -1.768
C -0.804 -0.045 1.295

Vibrational wavenumbers, cm⁻¹: 13, 24, 29, 35, 45, 61, 90, 126, 155, 196, 201, 210, 253, 282, 300, 317, 353, 374, 414, 425, 480, 545, 571, 588, 616, 662, 687, 698, 706, 714, 767, 772, 832, 838, 913, 933, 974, 983, 1009, 1020, 1044, 1052, 1068, 1080, 1112, 1161, 1207, 1263, 1269, 1300, 1323, 1419, 1421, 1430, 1438, 1496, 1501, 1512, 1542, 1614, 1650, 1702, 1850, 3044, 3112, 3135, 3182, 3188, 3213
Zero-point energy: 4.311 eV
Entropy at 298.15 K (vibrations below 60 cm^-1 counted as 60): 570.0 J/(mol K)
Rotational constants (GHz): 0.483, 0.192, 0.173

### Cc1ccc(Br)c(C(=O)O/N=C(\F)c2nnno2)c1, C10H6BrFN4O3

25
Cc1ccc(Br)c(C(=O)O/N=C(\F)c2nnno2)c1 C10H6BrFN4O3
N -4.918 -4.075 2.805
C 2.312 1.594 -1.781
F -1.106 -2.720 2.205
C 3.073 1.938 -0.664
C -3.434 -2.810 2.034
C 2.858 1.747 -3.171
C 1.306 1.252 0.818
C -0.848 0.332 -0.211
H 2.064 1.970 -3.881
O -4.581 -2.321 1.599
H 4.065 2.348 -0.798
N -3.555 -3.870 2.770
C 1.036 1.086 -1.568
O -0.886 -0.699 0.710
O -1.769 0.659 -0.889
H 0.405 0.828 -2.408
C -2.173 -2.167 1.676
N -5.542 -3.215 2.151
Br 0.667 1.157 2.592
C 0.528 0.890 -0.282
H 3.163 2.080 1.478
C 2.575 1.782 0.623
H 3.344 0.827 -3.496
H 3.594 2.546 -3.217
N -2.178 -1.159 0.904

Vibrational wavenumbers, cm⁻¹: 14, 21, 26, 36, 50, 71, 91, 104, 123, 183, 195, 207, 257, 286, 302, 316, 357, 376, 416, 424, 475, 496, 569, 624, 628, 680, 684, 693, 708, 761, 764, 771, 834, 858, 915, 966, 969, 981, 992, 1021, 1042, 1047, 1068, 1069, 1109, 1161, 1203, 1234, 1266, 1302, 1320, 1420, 1422, 1431, 1449, 1497, 1500, 1511, 1590, 1615, 1649, 1718, 1846, 3044, 3113, 3135, 3183, 3187, 3212
Zero-point energy: 4.314 eV
Entropy at 298.15 K (vibrations below 60 cm^-1 counted as 60): 574.1 J/(mol K)
Rotational constants (GHz): 0.618, 0.142, 0.124

### CC(=O)Oc1cccc(P(C)(C)=O)c1, C10H13O3P

27
CC(=O)Oc1cccc(P(C)(C)=O)c1 C10H13O3P
H -0.490 -2.729 -1.903
H -0.573 -2.637 2.047
O 1.874 1.452 1.559
H 1.990 4.265 0.213
C 1.649 -0.090 -1.983
H 3.580 3.535 0.066
H -0.368 0.745 0.609
C -3.198 -0.465 0.348
H -4.048 -0.812 0.934
C -0.027 -1.787 -1.642
O -2.418 -3.031 -0.282
H -1.022 -0.958 2.403
H -2.206 -2.270 2.633
C 0.020 0.165 -0.215
C 2.667 3.539 0.657
P -1.952 -1.765 0.315
C 1.118 0.628 -0.921
H 2.889 3.805 1.684
C 1.070 -1.299 -2.345
H -3.526 -0.273 -0.672
C -1.383 -1.911 2.016
H 2.500 0.310 -2.514
C -0.551 -1.056 -0.577
C 2.045 2.178 0.621
H -2.812 0.456 0.783
O 1.696 1.866 -0.660
H 1.476 -1.861 -3.173

Vibrational wavenumbers, cm⁻¹: 29, 40, 61, 73, 85, 114, 156, 180, 204, 234, 248, 261, 273, 305, 348, 355, 418, 446, 454, 537, 560, 600, 672, 690, 705, 730, 745, 810, 852, 865, 871, 895, 919, 938, 949, 960, 1007, 1017, 1034, 1071, 1100, 1134, 1178, 1237, 1250, 1256, 1300, 1325, 1336, 1344, 1410, 1451, 1453, 1459, 1464, 1475, 1480, 1487, 1514, 1631, 1643, 1821, 3044, 3046, 3068, 3136, 3140, 3143, 3145, 3146, 3185, 3192, 3204, 3206, 3213
Zero-point energy: 5.785 eV
Entropy at 298.15 K (vibrations below 60 cm^-1 counted as 60): 518.3 J/(mol K)
Rotational constants (GHz): 1.082, 0.362, 0.301

### CC(=O)c1snnc1Br, C4H3BrN2OS

12
CC(=O)c1snnc1Br C4H3BrN2OS
C 0.601 0.463 -0.133
H -1.921 -0.491 0.838
H -2.744 -0.247 -0.727
S 1.723 1.645 -0.611
H -1.463 -1.476 -0.536
C 1.280 -0.397 0.702
N 2.960 0.972 0.273
Br 0.630 -1.914 1.567
O -1.064 1.470 -1.391
N 2.591 -0.091 0.911
C -0.792 0.549 -0.648
C -1.801 -0.483 -0.245

Vibrational wavenumbers, cm⁻¹: 44, 139, 146, 206, 222, 239, 298, 371, 476, 493, 607, 608, 664, 679, 825, 922, 976, 1048, 1068, 1194, 1262, 1304, 1405, 1466, 1481, 1493, 1733, 3053, 3126, 3170
Zero-point energy: 1.904 eV
Entropy at 298.15 K (vibrations below 60 cm^-1 counted as 60): 395.7 J/(mol K)
Rotational constants (GHz): 1.407, 0.823, 0.521